## Heats of reaction, calculated (isolated molecules, 298.15 K, machine-learned potential, ±3 kJ/mol)

{"reaction": "Clc1cncc(Br)c1 + Cl ⇌ Clc1cncc(Cl)c1 + Br", "type": "exchange of bromine for chlorine", "reaction_enthalpy_kj_per_mol": 4.9}
{"reaction": "Clc1cncc(Br)c1 + O[N+](=O)[O-] ⇌ O=[N+]([O-])c1ncc(Cl)cc1Br + O", "type": "nitration of the aromatic ring with nitric acid", "reaction_enthalpy_kj_per_mol": -93.2}
{"reaction": "Clc1cncc(Br)c1 + ClCl ⇌ Clc1cc(Br)cnc1Cl + Cl", "type": "chlorination of the aromatic ring", "reaction_enthalpy_kj_per_mol": -117.8}
{"reaction": "Clc1cncc(Br)c1 + ClCl ⇌ Clc1cnc(Cl)c(Br)c1 + Cl", "type": "chlorination of the aromatic ring", "reaction_enthalpy_kj_per_mol": -117.4}
{"reaction": "Clc1cncc(Br)c1 + O[N+](=O)[O-] ⇌ O=[N+]([O-])c1c(Cl)cncc1Br + O", "type": "nitration of the aromatic ring with nitric acid", "reaction_enthalpy_kj_per_mol": -79.1}
{"reaction": "Sc1nccc(C2CC2)n1 + [H][H] ⇌ CC(C)c1ccnc(S)n1", "type": "opening of the three-membered ring with hydrogen", "reaction_enthalpy_kj_per_mol": -146.9}
{"reaction": "Sc1nccc(C2CC2)n1 + O[N+](=O)[O-] ⇌ O=[N+]([O-])c1cc(C2CC2)nc(S)n1 + O", "type": "nitration of the aromatic ring with nitric acid", "reaction_enthalpy_kj_per_mol": -106.5}
{"reaction": "Sc1nccc(C2CC2)n1 + ClCl ⇌ Sc1nccc(C2CC2Cl)n1 + Cl", "type": "chlorination of a saturated carbon", "reaction_enthalpy_kj_per_mol": -116.1}
{"reaction": "Sc1nccc(C2CC2)n1 + O[N+](=O)[O-] ⇌ O=[N+]([O-])c1cnc(S)nc1C1CC1 + O", "type": "nitration of the aromatic ring with nitric acid", "reaction_enthalpy_kj_per_mol": -101.9}
{"reaction": "Sc1nccc(C2CC2)n1 + [H][H] ⇌ CCCc1ccnc(S)n1", "type": "opening of the three-membered ring with hydrogen", "reaction_enthalpy_kj_per_mol": -140.9}
{"reaction": "Sc1nccc(C2CC2)n1 + ClCl ⇌ Sc1nc(Cl)cc(C2CC2)n1 + Cl", "type": "chlorination of the aromatic ring", "reaction_enthalpy_kj_per_mol": -121.5}
{"reaction": "Sc1nccc(C2CC2)n1 + ClCl ⇌ Sc1ncc(Cl)c(C2CC2)n1 + Cl", "type": "chlorination of the aromatic ring", "reaction_enthalpy_kj_per_mol": -113.6}
{"reaction": "Sc1nccc(C2CC2)n1 + ClCl ⇌ Sc1nccc(C2(Cl)CC2)n1 + Cl", "type": "chlorination of a saturated carbon", "reaction_enthalpy_kj_per_mol": -115.6}
{"reaction": "CC(=O)c1ccc2ccc(F)nc2c1 + ClCl ⇌ O=C(CCl)c1ccc2ccc(F)nc2c1 + Cl", "type": "chlorination of a saturated carbon", "reaction_enthalpy_kj_per_mol": -98.9}
{"reaction": "CC(=O)c1ccc2ccc(F)nc2c1 + CO ⇌ COC(C)(O)c1ccc2ccc(F)nc2c1", "type": "addition of methanol to the carbonyl group", "reaction_enthalpy_kj_per_mol": -30.5}
{"reaction": "CC(=O)c1ccc2ccc(F)nc2c1 + [H][H] ⇌ CC(O)c1ccc2ccc(F)nc2c1", "type": "hydrogenation of the C=O bond", "reaction_enthalpy_kj_per_mol": -52.5}
{"reaction": "CC(=O)c1ccc2ccc(F)nc2c1 + CN ⇌ CN=C(C)c1ccc2ccc(F)nc2c1 + O", "type": "imine formation with methylamine", "reaction_enthalpy_kj_per_mol": -2.2}
{"reaction": "CC(=O)c1ccc2ccc(F)nc2c1 + O[N+](=O)[O-] ⇌ CC(=O)c1ccc2cc([N+](=O)[O-])c(F)nc2c1 + O", "type": "nitration of the aromatic ring with nitric acid", "reaction_enthalpy_kj_per_mol": -88.0}
{"reaction": "CC(=O)c1ccc2ccc(F)nc2c1 + ClCl ⇌ CC(=O)c1ccc2ccc(F)nc2c1Cl + Cl", "type": "chlorination of the aromatic ring", "reaction_enthalpy_kj_per_mol": -94.8}
{"reaction": "CC(=O)c1ccc2ccc(F)nc2c1 + C ⇌ CC=O + Cc1ccc2ccc(F)nc2c1", "type": "exchange of groups with methane", "reaction_enthalpy_kj_per_mol": 40.2}
{"reaction": "CC(=O)c1ccc2ccc(F)nc2c1 + C#N ⇌ CC(O)(C#N)c1ccc2ccc(F)nc2c1", "type": "addition of hydrogen cyanide to the carbonyl group", "reaction_enthalpy_kj_per_mol": -31.1}
{"reaction": "COCNC(=O)CC=O + CO ⇌ COCNC(=O)CC(O)OC", "type": "addition of methanol to the carbonyl group", "reaction_enthalpy_kj_per_mol": -63.7}
{"reaction": "COCNC(=O)CC=O + ClCl ⇌ O=CCC(=O)NCOCCl + Cl", "type": "chlorination of a saturated carbon", "reaction_enthalpy_kj_per_mol": -129.7}
{"reaction": "COCNC(=O)CC=O + ClCl ⇌ COC(Cl)NC(=O)CC=O + Cl", "type": "chlorination of a saturated carbon", "reaction_enthalpy_kj_per_mol": -126.2}
{"reaction": "COCNC(=O)CC=O + CN ⇌ CN=CCC(=O)NCOC + O", "type": "imine formation with methylamine", "reaction_enthalpy_kj_per_mol": -20.4}
{"reaction": "COCNC(=O)CC=O + C ⇌ CC=O + COCNC(C)=O", "type": "exchange of groups with methane", "reaction_enthalpy_kj_per_mol": 7.2}
{"reaction": "COCNC(=O)CC=O + C#N ⇌ COCNC(=O)CC(O)C#N", "type": "addition of hydrogen cyanide to the carbonyl group", "reaction_enthalpy_kj_per_mol": -69.2}
{"reaction": "COCNC(=O)CC=O + NO ⇌ COCNC(=O)CC=NO + O", "type": "oxime formation", "reaction_enthalpy_kj_per_mol": -58.6}
{"reaction": "COCNC(=O)CC=O + O ⇌ COCNC(=O)CC(O)O", "type": "hydration of the carbonyl group", "reaction_enthalpy_kj_per_mol": -44.0}
{"reaction": "COc1cc(C#N)n[nH]1 + ClCl ⇌ N#Cc1cc(OCCl)[nH]n1 + Cl", "type": "chlorination of a saturated carbon", "reaction_enthalpy_kj_per_mol": -117.7}
{"reaction": "COc1cc(C#N)n[nH]1 + O ⇌ COc1cc(C(N)=O)n[nH]1", "type": "addition of water to the C≡N bond", "reaction_enthalpy_kj_per_mol": -94.3}
{"reaction": "COc1cc(C#N)n[nH]1 + O[N+](=O)[O-] ⇌ COc1[nH]nc(C#N)c1[N+](=O)[O-] + O", "type": "nitration of the aromatic ring with nitric acid", "reaction_enthalpy_kj_per_mol": -83.4}
{"reaction": "COc1cc(C#N)n[nH]1 + C ⇌ C#N + COc1cc(C)n[nH]1", "type": "exchange of groups with methane", "reaction_enthalpy_kj_per_mol": 25.6}
{"reaction": "COc1cc(C#N)n[nH]1 + ClCl ⇌ COc1[nH]nc(C#N)c1Cl + Cl", "type": "chlorination of the aromatic ring", "reaction_enthalpy_kj_per_mol": -91.6}
{"reaction": "COc1cccc(SCC2CCNC2)c1 + ClCl ⇌ COc1cccc(SCC2CCNC2Cl)c1 + Cl", "type": "chlorination of a saturated carbon", "reaction_enthalpy_kj_per_mol": -155.8}
{"reaction": "COc1cccc(SCC2CCNC2)c1 + ClCl ⇌ COc1cccc(SCC2CNC(Cl)C2)c1 + Cl", "type": "chlorination of a saturated carbon", "reaction_enthalpy_kj_per_mol": -156.0}
{"reaction": "COc1cccc(SCC2CCNC2)c1 + ClCl ⇌ COc1cc(SCC2CCNC2)ccc1Cl + Cl", "type": "chlorination of the aromatic ring", "reaction_enthalpy_kj_per_mol": -112.8}
{"reaction": "COc1cccc(SCC2CCNC2)c1 + O[N+](=O)[O-] ⇌ COc1cc(SCC2CCNC2)ccc1[N+](=O)[O-] + O", "type": "nitration of the aromatic ring with nitric acid", "reaction_enthalpy_kj_per_mol": -102.5}
{"reaction": "COc1cccc(SCC2CCNC2)c1 + ClCl ⇌ COc1ccc(Cl)c(SCC2CCNC2)c1 + Cl", "type": "chlorination of the aromatic ring", "reaction_enthalpy_kj_per_mol": -117.6}
{"reaction": "COc1cccc(SCC2CCNC2)c1 + O[N+](=O)[O-] ⇌ COc1cccc(SCC2CCNC2)c1[N+](=O)[O-] + O", "type": "nitration of the aromatic ring with nitric acid", "reaction_enthalpy_kj_per_mol": -102.8}
{"reaction": "COc1cccc(SCC2CCNC2)c1 + C ⇌ CC1CCNC1 + COc1cccc(SC)c1", "type": "exchange of groups with methane", "reaction_enthalpy_kj_per_mol": 18.8}
{"reaction": "COc1cccc(SCC2CCNC2)c1 + OO ⇌ COc1cccc(S(=O)CC2CCNC2)c1 + O", "type": "oxidation of the sulfur atom with hydrogen peroxide", "reaction_enthalpy_kj_per_mol": -215.6}
{"reaction": "CCC1CC(Br)OC1=O + N ⇌ CCC1CC(N)OC1=O + Br", "type": "exchange of bromine for amino", "reaction_enthalpy_kj_per_mol": -11.3}
{"reaction": "CCC1CC(Br)OC1=O + ClCl ⇌ CC(Cl)C1CC(Br)OC1=O + Cl", "type": "chlorination of a saturated carbon", "reaction_enthalpy_kj_per_mol": -127.2}
{"reaction": "CCC1CC(Br)OC1=O ⇌ CCC1C=COC1=O + Br", "type": "loss of hydrogen bromide", "reaction_enthalpy_kj_per_mol": 71.9}
{"reaction": "CCC1CC(Br)OC1=O + Cl ⇌ CCC1CC(Cl)OC1=O + Br", "type": "exchange of bromine for chlorine", "reaction_enthalpy_kj_per_mol": 5.1}
{"reaction": "CCC1CC(Br)OC1=O + C ⇌ CC + CC1CC(Br)OC1=O", "type": "exchange of groups with methane", "reaction_enthalpy_kj_per_mol": 11.9}
{"reaction": "CCC1CC(Br)OC1=O + ClCl ⇌ CCC1(Cl)CC(Br)OC1=O + Cl", "type": "chlorination of a saturated carbon", "reaction_enthalpy_kj_per_mol": -109.9}
{"reaction": "CC(=O)NCC(=O)OCCc1ccccc1 + C ⇌ CC + O=CNCC(=O)OCCc1ccccc1", "type": "exchange of groups with methane", "reaction_enthalpy_kj_per_mol": 37.9}
{"reaction": "CC(=O)NCC(=O)OCCc1ccccc1 + ClCl ⇌ CC(=O)NC(Cl)C(=O)OCCc1ccccc1 + Cl", "type": "chlorination of a saturated carbon", "reaction_enthalpy_kj_per_mol": -114.8}
{"reaction": "CC(=O)NCC(=O)OCCc1ccccc1 + O[N+](=O)[O-] ⇌ CC(=O)NCC(=O)OCCc1ccc([N+](=O)[O-])cc1 + O", "type": "nitration of the aromatic ring with nitric acid", "reaction_enthalpy_kj_per_mol": -126.2}
{"reaction": "CC(=O)NCC(=O)OCCc1ccccc1 + ClCl ⇌ CC(=O)NCC(=O)OCCc1ccc(Cl)cc1 + Cl", "type": "chlorination of the aromatic ring", "reaction_enthalpy_kj_per_mol": -124.3}
{"reaction": "CC(=O)NCC(=O)OCCc1ccccc1 + O ⇌ CC(=O)O + NCC(=O)OCCc1ccccc1", "type": "hydrolysis of the C(=O)-N bond", "reaction_enthalpy_kj_per_mol": 23.8}
{"reaction": "CC(=O)NCC(=O)OCCc1ccccc1 + O ⇌ CC(=O)NCC(=O)O + OCCc1ccccc1", "type": "hydrolysis of the C(=O)-O bond", "reaction_enthalpy_kj_per_mol": 17.6}
{"reaction": "CC(=O)NCC(=O)OCCc1ccccc1 + O[N+](=O)[O-] ⇌ CC(=O)NCC(=O)OCCc1ccccc1[N+](=O)[O-] + O", "type": "nitration of the aromatic ring with nitric acid", "reaction_enthalpy_kj_per_mol": -120.0}
{"reaction": "CC(=O)NCC(=O)OCCc1ccccc1 + ClCl ⇌ CC(=O)NCC(=O)OC(Cl)Cc1ccccc1 + Cl", "type": "chlorination of a saturated carbon", "reaction_enthalpy_kj_per_mol": -125.8}
{"reaction": "NC(C(=O)NC[N+](=O)[O-])C1CCC1 + [H][H] ⇌ CCCCC(N)C(=O)NC[N+](=O)[O-]", "type": "opening of the four-membered ring with hydrogen", "reaction_enthalpy_kj_per_mol": -140.4}
{"reaction": "NC(C(=O)NC[N+](=O)[O-])C1CCC1 + O ⇌ NC(C(=O)O)C1CCC1 + NC[N+](=O)[O-]", "type": "hydrolysis of the C(=O)-N bond", "reaction_enthalpy_kj_per_mol": 29.9}
{"reaction": "NC(C(=O)NC[N+](=O)[O-])C1CCC1 + ClCl ⇌ NC(C(=O)NC[N+](=O)[O-])C1CCC1Cl + Cl", "type": "chlorination of a saturated carbon", "reaction_enthalpy_kj_per_mol": -135.4}
{"reaction": "NC(C(=O)NC[N+](=O)[O-])C1CCC1 + [H][H] ⇌ CCC(C)C(N)C(=O)NC[N+](=O)[O-]", "type": "opening of the four-membered ring with hydrogen", "reaction_enthalpy_kj_per_mol": -144.9}
{"reaction": "NC(C(=O)NC[N+](=O)[O-])C1CCC1 + 3 [H][H] ⇌ NCNC(=O)C(N)C1CCC1 + 2 O", "type": "reduction of the nitro group with hydrogen", "reaction_enthalpy_kj_per_mol": -438.7}
{"reaction": "NC(C(=O)NC[N+](=O)[O-])C1CCC1 + ClCl ⇌ NC(Cl)(C(=O)NC[N+](=O)[O-])C1CCC1 + Cl", "type": "chlorination of a saturated carbon", "reaction_enthalpy_kj_per_mol": -128.2}
{"reaction": "NC(C(=O)NC[N+](=O)[O-])C1CCC1 + C ⇌ CC(N)C1CCC1 + O=CNC[N+](=O)[O-]", "type": "exchange of groups with methane", "reaction_enthalpy_kj_per_mol": 50.1}
{"reaction": "NC(C(=O)NC[N+](=O)[O-])C1CCC1 + C ⇌ CC1CCC1 + NCC(=O)NC[N+](=O)[O-]", "type": "exchange of groups with methane", "reaction_enthalpy_kj_per_mol": 26.5}
{"reaction": "CN(C)CC(=O)Nc1cccc(S)c1 + ClCl ⇌ CN(C)CC(=O)Nc1cc(S)ccc1Cl + Cl", "type": "chlorination of the aromatic ring", "reaction_enthalpy_kj_per_mol": -124.8}
{"reaction": "CN(C)CC(=O)Nc1cccc(S)c1 + O[N+](=O)[O-] ⇌ CN(C)CC(=O)Nc1cc(S)cc([N+](=O)[O-])c1 + O", "type": "nitration of the aromatic ring with nitric acid", "reaction_enthalpy_kj_per_mol": -126.3}
{"reaction": "CN(C)CC(=O)Nc1cccc(S)c1 + ClCl ⇌ CN(C)C(Cl)C(=O)Nc1cccc(S)c1 + Cl", "type": "chlorination of a saturated carbon", "reaction_enthalpy_kj_per_mol": -125.7}
{"reaction": "CN(C)CC(=O)Nc1cccc(S)c1 + C ⇌ CCN(C)C + O=CNc1cccc(S)c1", "type": "exchange of groups with methane", "reaction_enthalpy_kj_per_mol": 49.6}
{"reaction": "CN(C)CC(=O)Nc1cccc(S)c1 + C ⇌ CC(=O)Nc1cccc(S)c1 + CN(C)C", "type": "exchange of groups with methane", "reaction_enthalpy_kj_per_mol": 27.6}
{"reaction": "CN(C)CC(=O)Nc1cccc(S)c1 + ClCl ⇌ CN(CCl)CC(=O)Nc1cccc(S)c1 + Cl", "type": "chlorination of a saturated carbon", "reaction_enthalpy_kj_per_mol": -136.7}
{"reaction": "CN(C)CC(=O)Nc1cccc(S)c1 + O ⇌ CN(C)CC(=O)O + Nc1cccc(S)c1", "type": "hydrolysis of the C(=O)-N bond", "reaction_enthalpy_kj_per_mol": 23.0}
{"reaction": "CN(C)CC(=O)Nc1cccc(S)c1 + ClCl ⇌ CN(C)CC(=O)Nc1cccc(S)c1Cl + Cl", "type": "chlorination of the aromatic ring", "reaction_enthalpy_kj_per_mol": -121.7}
{"reaction": "Oc1ccc(C(F)(F)F)nc1 + ClCl ⇌ Oc1cnc(C(F)(F)F)cc1Cl + Cl", "type": "chlorination of the aromatic ring", "reaction_enthalpy_kj_per_mol": -122.4}
{"reaction": "Oc1ccc(C(F)(F)F)nc1 + O[N+](=O)[O-] ⇌ O=[N+]([O-])c1cc(O)cnc1C(F)(F)F + O", "type": "nitration of the aromatic ring with nitric acid", "reaction_enthalpy_kj_per_mol": -80.6}
{"reaction": "Oc1ccc(C(F)(F)F)nc1 + ClCl ⇌ Oc1cnc(C(F)(F)F)c(Cl)c1 + Cl", "type": "chlorination of the aromatic ring", "reaction_enthalpy_kj_per_mol": -102.3}
{"reaction": "Oc1ccc(C(F)(F)F)nc1 + O[N+](=O)[O-] ⇌ O=[N+]([O-])c1nc(C(F)(F)F)ccc1O + O", "type": "nitration of the aromatic ring with nitric acid", "reaction_enthalpy_kj_per_mol": -127.9}
{"reaction": "CC(O)=Cc1ccc(F)cc1 + BrBr ⇌ CC(O)(Br)C(Br)c1ccc(F)cc1", "type": "addition of bromine to the C=C bond", "reaction_enthalpy_kj_per_mol": -100.9}
{"reaction": "CC(O)=Cc1ccc(F)cc1 + O[N+](=O)[O-] ⇌ CC(O)=Cc1ccc(F)c([N+](=O)[O-])c1 + O", "type": "nitration of the aromatic ring with nitric acid", "reaction_enthalpy_kj_per_mol": -96.9}
{"reaction": "CC(O)=Cc1ccc(F)cc1 + C=CC=C ⇌ CC1(O)CC=CCC1c1ccc(F)cc1", "type": "Diels-Alder reaction with 1,3-butadiene", "reaction_enthalpy_kj_per_mol": -147.4}
{"reaction": "CC(O)=Cc1ccc(F)cc1 + Cl ⇌ CC(O)C(Cl)c1ccc(F)cc1", "type": "addition of hydrogen chloride to the C=C bond", "reaction_enthalpy_kj_per_mol": -31.6}
{"reaction": "CC(O)=Cc1ccc(F)cc1 + O ⇌ CC(O)C(O)c1ccc(F)cc1", "type": "addition of water to the C=C bond", "reaction_enthalpy_kj_per_mol": -19.4}
{"reaction": "CC(O)=Cc1ccc(F)cc1 + O[N+](=O)[O-] ⇌ CC(O)=Cc1ccc(F)cc1[N+](=O)[O-] + O", "type": "nitration of the aromatic ring with nitric acid", "reaction_enthalpy_kj_per_mol": -109.0}
{"reaction": "CC(O)=Cc1ccc(F)cc1 + Br ⇌ CC(O)C(Br)c1ccc(F)cc1", "type": "addition of hydrogen bromide to the C=C bond", "reaction_enthalpy_kj_per_mol": -44.9}
{"reaction": "CC(O)=Cc1ccc(F)cc1 + ClCl ⇌ OC(=Cc1ccc(F)cc1)CCl + Cl", "type": "chlorination of a saturated carbon", "reaction_enthalpy_kj_per_mol": -102.1}